## Computed electron affinities of radicals (gas phase, 298.15 K, machine-learned potential, ±0.6 kcal/mol)

| radical | anion | electron affinity (kcal/mol) |
| --- | --- | --- |
| [CH2]C(=O)c1c[nH]c2cc(CC)ccc12 | [CH2-]C(=O)c1c[nH]c2cc(CC)ccc12 | 42.5 |
| CCc1ccc2c(c1)[N]C=C2C(C)C | CCc1ccc2c(C(C)C)c[n-]c2c1 | 53.2 |
| CCc1ccc2c(c1)[N]C=C2C(C)=O | CCc1ccc2c(C(C)=O)c[n-]c2c1 | 69.5 |